# Calculated heats of reaction (isolated molecules, 298.15 K, ±0.03 eV)

reaction: type | reaction enthalpy (eV)
COc1ccccc1O + nitric acid (O[N+](=O)[O-]) -> COc1cccc([N+](=O)[O-])c1O + water (O): nitration of the aromatic ring with nitric acid | -1.284
COc1ccccc1O + chlorine (ClCl) -> COc1c(O)cccc1Cl + hydrogen chloride (Cl): chlorination of the aromatic ring | -1.144
COc1ccccc1O + nitric acid (O[N+](=O)[O-]) -> COc1c(O)cccc1[N+](=O)[O-] + water (O): nitration of the aromatic ring with nitric acid | -1.035
COc1ccccc1O + chlorine (ClCl) -> Oc1ccccc1OCCl + hydrogen chloride (Cl): chlorination of a saturated carbon | -1.279